Bonds broken and formed (calculated, isolated molecules, 298.15 K, bond dissociation enthalpies in kcal/mol, ±0.5 kcal/mol)

FC(F)c1ccco1 + F -> FC(F)F + c1ccoc1: ΔH 0.8 kcal/mol
  broken: C-C in FC(F)c1ccco1 111.9, F-H in F 136.3
  formed: C-F in FC(F)F 127.5, C-H in c1ccoc1 119.9

FCc1ccco1 + N -> Nc1ccc(CF)o1 + [H][H]: ΔH 12.3 kcal/mol
  broken: C-H in FCc1ccco1 118.5, N-H in N 107.2
  formed: C-N in Nc1ccc(CF)o1 109.3, H-H in [H][H] 104.1

Fc1ccc(S)o1 + N -> NF + Sc1ccco1: ΔH 48.3 kcal/mol
  broken: F-C in Fc1ccc(S)o1 130.2, N-H in N 107.2
  formed: F-N in NF 69.7, C-H in Sc1ccco1 119.4

N#Cc1ccc(Br)o1 + [H][H] -> Brc1ccco1 + C#N: ΔH -4.4 kcal/mol
  broken: C-C in N#Cc1ccc(Br)o1 138.3, H-H in [H][H] 104.1
  formed: C-H in Brc1ccco1 120.5, C-H in C#N 126.3